Conformers (calculated, isolated molecules, atoms numbered as in the SMILES, hydrogens last, ±0.4 kJ/mol)

**C[C@@H](CNN)c1nc(S(C)(=O)=O)sc1O**

conformer  shape                                                                                       ΔE (kJ/mol)
1          C1-C2-C3-N4 -161°; C2-C3-N4-N5 77°; C3-N4-N5-H23 83°; C1-C2-C6-N7 -6°; N7-C8-S9-C10 61°     0.0
2          C1-C2-C3-N4 -159°; C2-C3-N4-N5 -173°; C3-N4-N5-H23 -32°; C1-C2-C6-N7 -4°; N7-C8-S9-C10 62°  0.6
3          C1-C2-C3-N4 -170°; C2-C3-N4-N5 174°; C3-N4-N5-H23 -81°; C1-C2-C6-N7 44°; N7-C8-S9-C10 59°   4.8
4          C1-C2-C3-N4 -167°; C2-C3-N4-N5 173°; C3-N4-N5-H23 52°; C1-C2-C6-N7 37°; N7-C8-S9-C10 -63°   10.7

**Nc1cccc(CO[C@@H](F)c2ncsn2)c1**

conformer  shape                                                                                         ΔE (kJ/mol)
1          H17-N1-C2-C3 158°; C5-C6-C7-O8 162°; C6-C7-O8-C9 -90°; C7-O8-C9-F10 -66°; O8-C9-C11-N12 86°   0.0
2          H17-N1-C2-C3 27°; C5-C6-C7-O8 -122°; C6-C7-O8-C9 63°; C7-O8-C9-F10 67°; O8-C9-C11-N12 -59°    3.6
3          H17-N1-C2-C3 27°; C5-C6-C7-O8 59°; C6-C7-O8-C9 62°; C7-O8-C9-F10 66°; O8-C9-C11-N12 -61°      4.7
4          H17-N1-C2-C3 -158°; C5-C6-C7-O8 -122°; C6-C7-O8-C9 66°; C7-O8-C9-F10 70°; O8-C9-C11-N12 103°  6.8
5          H17-N1-C2-C3 157°; C5-C6-C7-O8 61°; C6-C7-O8-C9 63°; C7-O8-C9-F10 66°; O8-C9-C11-N12 112°     7.4

**Fc1ccc(NC(=S)Nc2cccs2)cc1**

conformer  shape                                                                       ΔE (kJ/mol)
1          C4-C5-N6-C7 49°; C5-N6-C7-S8 -4°; N6-C7-N9-C10 -11°; C7-N9-C10-C11 87°      0.0
2          C4-C5-N6-C7 138°; C5-N6-C7-S8 2°; N6-C7-N9-C10 -5°; C7-N9-C10-C11 90°       0.6
3          C4-C5-N6-C7 30°; C5-N6-C7-S8 -151°; N6-C7-N9-C10 30°; C7-N9-C10-C11 -144°   6.4
4          C4-C5-N6-C7 120°; C5-N6-C7-S8 -179°; N6-C7-N9-C10 177°; C7-N9-C10-C11 -13°  9.3
5          C4-C5-N6-C7 60°; C5-N6-C7-S8 2°; N6-C7-N9-C10 -174°; C7-N9-C10-C11 -15°     23.0

**CSc1ccc2cnnc(O)c2c1OC(F)(F)F**

conformer  shape                                                                            ΔE (kJ/mol)
1          C1-S2-C3-C4 -3°; N9-C10-O11-H25 -1°; C12-C13-O14-C15 -86°; C13-O14-C15-F16 -80°  0.0
2          C1-S2-C3-C4 146°; N9-C10-O11-H25 1°; C12-C13-O14-C15 88°; C13-O14-C15-F16 74°    3.0
3          C1-S2-C3-C4 -65°; N9-C10-O11-H25 0°; C12-C13-O14-C15 89°; C13-O14-C15-F16 70°    6.2

**N#C/C(=C/CCO)C1CC1**

conformer  shape                                                                     ΔE (kJ/mol)
1          C3-C4-C5-C6 95°; C4-C5-C6-O7 -69°; C5-C6-O7-H16 173°; C2-C3-C8-C9 -41°    0.0
2          C3-C4-C5-C6 -119°; C4-C5-C6-O7 63°; C5-C6-O7-H16 -66°; C2-C3-C8-C9 -57°   4.2
3          C3-C4-C5-C6 123°; C4-C5-C6-O7 -65°; C5-C6-O7-H16 176°; C2-C3-C8-C9 125°   4.6
4          C3-C4-C5-C6 -123°; C4-C5-C6-O7 -63°; C5-C6-O7-H16 175°; C2-C3-C8-C9 118°  7.0
5          C3-C4-C5-C6 117°; C4-C5-C6-O7 177°; C5-C6-O7-H16 179°; C2-C3-C8-C9 48°    8.0

**N#C/C(=C\CCO)C1CC1**

conformer  shape                                                                     ΔE (kJ/mol)
1          C3-C4-C5-C6 119°; C4-C5-C6-O7 61°; C5-C6-O7-H16 -179°; C2-C3-C8-C9 -81°   0.0
2          C3-C4-C5-C6 122°; C4-C5-C6-O7 62°; C5-C6-O7-H16 -177°; C2-C3-C8-C9 84°    0.3
3          C3-C4-C5-C6 104°; C4-C5-C6-O7 175°; C5-C6-O7-H16 66°; C2-C3-C8-C9 -82°    3.0
4          C3-C4-C5-C6 112°; C4-C5-C6-O7 -66°; C5-C6-O7-H16 54°; C2-C3-C8-C9 154°    3.1
5          C3-C4-C5-C6 -97°; C4-C5-C6-O7 -175°; C5-C6-O7-H16 -67°; C2-C3-C8-C9 -82°  3.1